## Isomers of C9H14O (computed, isolated molecules, 298.15 K, machine-learned potential, ±0.8 kJ/mol)

isomer	relative enthalpy (kJ/mol)
C=CO[C@H](/C=C/C)C(=C)C	0.0
C=CO[C@H](/C=C\C)C(=C)C	6.5